**Reaction enthalpies from bond strengths, computed (gas phase, 298.15 K, bond dissociation enthalpies in kJ/mol, ±2 kJ/mol)**

CC(=O)c1nccc([N+](=O)[O-])n1 + CCl -> C + O=C(CCl)c1nccc([N+](=O)[O-])n1
Broken: H-C in CC(=O)c1nccc([N+](=O)[O-])n1 398.6, C-Cl in CCl 349.7
Formed: H-C in C 438.0, C-Cl in O=C(CCl)c1nccc([N+](=O)[O-])n1 309.3
ΔH = 748.3 - 747.3 = 1.0 kJ/mol